Conformers, computed (gas phase, atoms numbered as in the SMILES, hydrogens last, machine-learned potential, ±0.1 kcal/mol)

**CC(=O)C/C=C(\C1CC1)S(C)(=O)=O**

conformer: shape | energy above the lowest (kcal/mol)
1: C1-C2-C4-C5 -165°; C2-C4-C5-C6 -79°; C5-C6-C7-C8 -142°; C5-C6-S10-C11 -120° | 0.00
2: C1-C2-C4-C5 162°; C2-C4-C5-C6 83°; C5-C6-C7-C8 87°; C5-C6-S10-C11 118° | 0.13
3: C1-C2-C4-C5 80°; C2-C4-C5-C6 90°; C5-C6-C7-C8 176°; C5-C6-S10-C11 114° | 0.16
4: C1-C2-C4-C5 -65°; C2-C4-C5-C6 -107°; C5-C6-C7-C8 124°; C5-C6-S10-C11 125° | 0.54

**CC(=O)C/C=C(/C1CC1)[N+](=O)[O-]**

1: C1-C2-C4-C5 -179°; C2-C4-C5-C6 172°; C5-C6-C7-C8 -99°; C5-C6-N10-O11 -161° | 0.00
2: C1-C2-C4-C5 -157°; C2-C4-C5-C6 86°; C5-C6-C7-C8 32°; C5-C6-N10-O11 -33° | 0.09

**CC(=O)C/C=C(\C1CC1)[N+](=O)[O-]**

1: C1-C2-C4-C5 167°; C2-C4-C5-C6 106°; C5-C6-C7-C8 -46°; C5-C6-N10-O11 16° | 0.00
2: C1-C2-C4-C5 59°; C2-C4-C5-C6 109°; C5-C6-C7-C8 -114°; C5-C6-N10-O11 -160° | 0.07
3: C1-C2-C4-C5 177°; C2-C4-C5-C6 134°; C5-C6-C7-C8 48°; C5-C6-N10-O11 158° | 0.51
4: C1-C2-C4-C5 163°; C2-C4-C5-C6 74°; C5-C6-C7-C8 126°; C5-C6-N10-O11 158° | 0.92